# Enthalpies of homolysis of CCC1CC(N)CCC1NC(C)=O, computed (isolated molecules, 298.15 K, from a machine-learned potential, ±0.02 eV)

{"bond": "N-H", "radicals_formed": "CCC1CC(N)CCC1[N]C(C)=O + hydrogen atom ([H])", "enthalpy_of_homolysis_ev": 4.633}
{"bond": "C-H", "radicals_formed": "[CH2]CC1CC(N)CCC1NC(C)=O + hydrogen atom ([H])", "enthalpy_of_homolysis_ev": 4.390}
{"bond": "N-H", "radicals_formed": "CCC1CC([NH])CCC1NC(C)=O + hydrogen atom ([H])", "enthalpy_of_homolysis_ev": 4.386}
{"bond": "C-H", "radicals_formed": "CCC1CC(N)[CH]CC1NC(C)=O + hydrogen atom ([H])", "enthalpy_of_homolysis_ev": 4.380}
{"bond": "C-H", "radicals_formed": "CCC1CC(N)C[CH]C1NC(C)=O + hydrogen atom ([H])", "enthalpy_of_homolysis_ev": 4.351}
{"bond": "C-H", "radicals_formed": "CCC1[CH]C(N)CCC1NC(C)=O + hydrogen atom ([H])", "enthalpy_of_homolysis_ev": 4.330}
{"bond": "C-H", "radicals_formed": "[CH2]C(=O)NC1CCC(N)CC1CC + hydrogen atom ([H])", "enthalpy_of_homolysis_ev": 4.286}
{"bond": "C-H", "radicals_formed": "CC[C]1CC(N)CCC1NC(C)=O + hydrogen atom ([H])", "enthalpy_of_homolysis_ev": 4.281}
{"bond": "C-H", "radicals_formed": "C[CH]C1CC(N)CCC1NC(C)=O + hydrogen atom ([H])", "enthalpy_of_homolysis_ev": 4.280}
{"bond": "C-N", "radicals_formed": "CCC1CC(N)CCC1[NH] + acetyl radical (C[C]=O)", "enthalpy_of_homolysis_ev": 4.236}
{"bond": "C-N", "radicals_formed": "CCC1[CH]CCC(N)C1 + CC([NH])=O", "enthalpy_of_homolysis_ev": 4.183}
{"bond": "C-H", "radicals_formed": "CCC1CC(N)CC[C]1NC(C)=O + hydrogen atom ([H])", "enthalpy_of_homolysis_ev": 4.168}
{"bond": "C-H", "radicals_formed": "CCC1C[C](N)CCC1NC(C)=O + hydrogen atom ([H])", "enthalpy_of_homolysis_ev": 3.972}
{"bond": "C-C", "radicals_formed": "methyl radical ([CH3]) + [CH2]C1CC(N)CCC1NC(C)=O", "enthalpy_of_homolysis_ev": 3.872}
{"bond": "C-C", "radicals_formed": "ethyl radical ([CH2]C) + CC(=O)NC1[CH]CC(N)CC1", "enthalpy_of_homolysis_ev": 3.852}
{"bond": "C-C", "radicals_formed": "CCC1CC(N)CCC1N[C]=O + methyl radical ([CH3])", "enthalpy_of_homolysis_ev": 3.843}
{"bond": "C-N", "radicals_formed": "CCC1C[CH]CCC1NC(C)=O + amino radical ([NH2])", "enthalpy_of_homolysis_ev": 3.766}